# Computed proton affinities (gas phase, 298.15 K, machine-learned potential, ±2 kJ/mol)

## COP(=O)(Cc1cccs1)OC

ion formed: atom | proton affinity (kJ/mol)
- COP(=[OH+])(Cc1cccs1)OC: O | 903
- COP(=O)(Cc1cccs1)[OH+]C: O | 795

## COC(NC(=O)c1ccccc1)C1CC1

- COC(NC(=[OH+])c1ccccc1)C1CC1: O | 920

## OC1CCN(S)CC1

- OC1CC[NH+](S)CC1: N | 913
- [OH2+]C1CCN(S)CC1: O | 788
- OC1CCN([SH2+])CC1: S | 777